Calculated tautomers (gas phase, 298.15 K, ±3 kJ/mol)

tautomer A: tautomer B; ΔH (A to B) (kJ/mol); ΔG (A to B) (kJ/mol)
CCc1nc2ccc(OC(C)=O)cc2[nH]1: C=C(O)Oc1ccc2nc(CC)[nH]c2c1; 102; 104
CCc1nc2ccc(OC(C)=O)cc2[nH]1: C=C(O)Oc1ccc2[nH]c(CC)nc2c1; 101; 103
CCc1nc2ccc(OC(C)=O)cc2[nH]1: CC=C1Nc2ccc(OC(C)=O)cc2N1; 88; 85
CCc1nc2ccc(OC(C)=O)cc2[nH]1: CCc1nc2cc(OC(C)=O)ccc2[nH]1; 1; 2
CCc1nc2ccc(OC)cc2[nH]1: CC=C1Nc2ccc(OC)cc2N1; 89; 85
CCc1nc2ccc(OC)cc2[nH]1: CCc1nc2cc(OC)ccc2[nH]1; -1; -1